**Calculated conformers of CS(=O)(=O)c1cccc(O[C@H]2CCC[C@H](/C=C/[C@H]3CCOC3)C2)c1 (isolated molecules, atoms numbered as in the SMILES, hydrogens last, machine-learned potential, ±0.4 kJ/mol)**

conformer: shape | relative energy (kJ/mol)
1: C1-S2-C5-C6 -86°; C8-C9-O10-C11 176°; C9-O10-C11-C12 164°; C14-C15-C16-C17 -4°; C16-C17-C18-C19 123°; O10 on C11 axial; C16 on C15 equatorial | 0.0
2: C1-S2-C5-C6 -90°; C8-C9-O10-C11 -175°; C9-O10-C11-C12 76°; C14-C15-C16-C17 119°; C16-C17-C18-C19 1°; O10 on C11 axial; C16 on C15 equatorial | 4.0
3: C1-S2-C5-C6 89°; C8-C9-O10-C11 9°; C9-O10-C11-C12 73°; C14-C15-C16-C17 123°; C16-C17-C18-C19 124°; O10 on C11 axial; C16 on C15 equatorial | 4.2
4: C1-S2-C5-C6 -89°; C8-C9-O10-C11 -11°; C9-O10-C11-C12 167°; C14-C15-C16-C17 -121°; C16-C17-C18-C19 8°; O10 on C11 axial; C16 on C15 equatorial | 7.1
5: C1-S2-C5-C6 -92°; C8-C9-O10-C11 -10°; C9-O10-C11-C12 166°; C14-C15-C16-C17 -2°; C16-C17-C18-C19 2°; O10 on C11 axial; C16 on C15 equatorial | 7.9